**Conformers of C=C[C@H](C)C[C@H](C=C)c1ccc(C#N)cc1 (computed, isolated molecules, atoms numbered as in the SMILES, hydrogens last, machine-learned potential, ±0.1 kcal/mol)**

conformer	shape	energy above the lowest (kcal/mol)
1	C1-C2-C3-C4 -119°; C2-C3-C5-C6 -65°; C3-C5-C6-C7 -67°; C5-C6-C7-C8 118°; C5-C6-C9-C10 54°	0.00
2	C1-C2-C3-C4 -120°; C2-C3-C5-C6 -176°; C3-C5-C6-C7 -180°; C5-C6-C7-C8 -2°; C5-C6-C9-C10 -115°	0.60
3	C1-C2-C3-C4 4°; C2-C3-C5-C6 -174°; C3-C5-C6-C7 -177°; C5-C6-C7-C8 -129°; C5-C6-C9-C10 -129°	0.81
4	C1-C2-C3-C4 -118°; C2-C3-C5-C6 -60°; C3-C5-C6-C7 -66°; C5-C6-C7-C8 -120°; C5-C6-C9-C10 -143°	1.03
5	C1-C2-C3-C4 122°; C2-C3-C5-C6 -175°; C3-C5-C6-C7 180°; C5-C6-C7-C8 -2°; C5-C6-C9-C10 -116°	1.05